## Reaction energies, calculated (isolated molecules, 298.15 K, ±4 kJ/mol)

reaction	type	reaction enthalpy (kJ/mol)
O=C1CCC(c2ccc(F)cc2)N1 + O[N+](=O)[O-] → O=C1CCC(c2ccc(F)c([N+](=O)[O-])c2)N1 + O	nitration of the aromatic ring with nitric acid	-96
O=C1CCC(c2ccc([N+](=O)[O-])cc2)N1 + O[N+](=O)[O-] → O=C1CCC(c2ccc([N+](=O)[O-])c([N+](=O)[O-])c2)N1 + O	nitration of the aromatic ring with nitric acid	-78
O=C1CCC(c2ccccc2)N1 + ClCl → O=C1CCC(Cl)(c2ccccc2)N1 + Cl	chlorination of a saturated carbon	-136
O=C1CCC(c2ccncc2)N1 + O[N+](=O)[O-] → O=C1CCC(c2ccncc2[N+](=O)[O-])N1 + O	nitration of the aromatic ring with nitric acid	-109